Calculated conformers of O=C(O)CC(=O)C(F)F (gas phase, atoms numbered as in the SMILES, hydrogens last, ±0.1 kcal/mol)

conformer: shape | energy above the lowest (kcal/mol)
1: O1-C2-O3-H10 0°; O1-C2-C4-C5 -4°; C2-C4-C5-O6 121°; C4-C5-C7-F8 -143° | 0.00
2: O1-C2-O3-H10 0°; O1-C2-C4-C5 -9°; C2-C4-C5-O6 103°; C4-C5-C7-F8 21° | 0.52
3: O1-C2-O3-H10 1°; O1-C2-C4-C5 -151°; C2-C4-C5-O6 -107°; C4-C5-C7-F8 -41° | 1.01
4: O1-C2-O3-H10 180°; O1-C2-C4-C5 -179°; C2-C4-C5-O6 0°; C4-C5-C7-F8 59°; hydrogen bond O3-H···O6 1.79 Å | 1.62
5: O1-C2-O3-H10 1°; O1-C2-C4-C5 13°; C2-C4-C5-O6 -117°; C4-C5-C7-F8 -113° | 2.01